Proton affinities, calculated (isolated molecules, 298.15 K, ±2 kJ/mol):

Oc1cccc(Cl)c1O

ion formed	atom	proton affinity (kJ/mol)
Oc1c([OH2+])cccc1Cl	O	741
Oc1cccc(Cl)c1[OH2+]	O	738

COC(=O)CC(O)CC#N

ion formed	atom	proton affinity (kJ/mol)
COC(=[OH+])CC(O)CC#N	O	856
COC(=O)CC(O)CC#[NH+]	N	812
C[OH+]C(=O)CC(O)CC#N	O	789